One bond to hydrogen stretched or pressed, calculated positions (Å) and forces (eV/Å, ±0.009). Atoms in the order of the SMILES, hydrogens last

molecule	bond	relaxed length (Å)	length (Å)	force on H, away from its neighbour (eV/Å)	energy above the relaxed shape (eV)
Br[C@@H](CCc1cccs1)Cc1ccccc1	C2–H17	1.09	0.95	6.45	0.37
CN(/C=C\N)CO	N5–H13	1.01	1.21	-4.77	0.59
O=C[C@@H](C[SiH3])[C@H]1CO1	C2–H9	1.10	0.97	5.81	0.33
C[S@@](=O)/C(Cc1ccc(C#N)cc1)=N/O	C12–H23	1.08	1.19	-2.81	0.17

**Br[C@@H](CCc1cccs1)Cc1ccccc1**

atom x y z Fx Fy Fz
Br1 2.89 2.13 0.39 0.01 0.00 0.00
C2 1.43 0.93 -0.14 1.47 2.91 -5.34
C3 0.26 1.75 -0.65 0.00 0.05 -0.09
C4 -0.40 2.61 0.43 -0.02 0.00 -0.02
C5 -0.89 1.80 1.59 0.02 0.01 -0.04
C6 -0.33 1.69 2.83 0.02 -0.01 0.02
C7 -1.01 0.76 3.67 0.02 0.00 0.03
C8 -2.07 0.18 3.05 -0.04 -0.02 0.00
S9 -2.25 0.76 1.45 -0.01 -0.02 0.00
C10 1.96 -0.07 -1.16 0.01 0.04 -0.08
C11 0.94 -1.14 -1.44 0.02 0.01 0.04
C12 0.61 -2.08 -0.46 -0.01 0.01 -0.03
C13 -0.35 -3.05 -0.69 -0.01 0.01 -0.01
C14 -1.01 -3.09 -1.92 0.02 0.00 0.02
C15 -0.69 -2.17 -2.91 0.02 0.03 -0.03
C16 0.28 -1.20 -2.67 -0.04 -0.05 0.00
H17 1.20 0.48 0.67 -1.50 -2.99 5.52
H18 -0.48 1.05 -1.04 0.01 0.01 0.01
H19 0.59 2.38 -1.48 -0.01 0.00 -0.02
H20 -1.23 3.17 -0.02 0.01 -0.01 0.01
H21 0.31 3.34 0.80 0.01 0.01 0.01
H22 0.55 2.24 3.12 -0.01 0.00 0.00
H23 -0.72 0.54 4.69 0.00 0.00 -0.01
H24 -2.77 -0.54 3.45 0.02 0.02 -0.02
H25 2.87 -0.52 -0.76 0.00 0.00 0.00
H26 2.23 0.45 -2.08 0.00 -0.01 -0.01
H27 1.12 -2.05 0.50 0.01 0.00 0.01
H28 -0.59 -3.76 0.08 0.00 -0.01 0.01
H29 -1.76 -3.85 -2.10 -0.01 -0.01 -0.01
H30 -1.20 -2.20 -3.86 0.00 0.00 0.02
H31 0.52 -0.48 -3.44 0.00 0.02 -0.02

**CN(/C=C\N)CO**

atom x y z Fx Fy Fz
C1 -0.64 1.20 -1.42 -0.01 -0.01 0.00
N2 -0.39 0.20 -0.40 0.00 0.06 0.04
C3 0.58 0.63 0.56 0.02 -0.03 -0.07
C4 0.51 0.22 1.83 -0.34 -0.05 -0.11
N5 -0.45 -0.67 2.30 -3.40 -0.34 -2.65
C6 -0.10 -1.10 -0.94 0.02 -0.04 -0.03
O7 1.07 -1.16 -1.74 -0.01 0.01 0.03
H8 -1.40 0.83 -2.11 0.00 0.00 0.00
H9 -1.01 2.11 -0.95 0.00 0.00 0.00
H10 0.26 1.44 -2.00 0.01 0.00 0.00
H11 1.37 1.28 0.23 0.00 0.01 -0.01
H12 1.27 0.52 2.53 0.00 0.02 0.06
H13 -1.43 -0.68 1.59 3.90 0.32 2.75
H14 -0.69 -0.53 3.27 -0.17 0.06 0.00
H15 -0.03 -1.81 -0.11 -0.01 0.00 0.01
H16 -0.91 -1.39 -1.60 0.01 0.00 0.01
H17 1.83 -1.08 -1.15 -0.01 0.00 -0.01

**O=C[C@@H](C[SiH3])[C@H]1CO1**

atom x y z Fx Fy Fz
O1 2.39 1.71 -0.13 0.06 0.37 0.18
C2 1.98 0.67 -0.59 -3.50 3.02 2.80
C3 0.57 0.16 -0.40 -0.05 0.14 0.10
C4 0.63 -1.22 0.29 -0.01 -0.01 0.00
Si5 -1.02 -2.10 0.50 0.00 0.02 -0.01
C6 -0.28 1.14 0.35 0.00 -0.04 -0.01
C7 -1.08 2.14 -0.35 0.00 0.02 0.02
O8 -1.69 0.96 0.20 -0.02 0.00 0.01
H9 2.56 0.08 -1.10 3.53 -3.47 -3.04
H10 0.14 0.02 -1.40 -0.02 -0.01 -0.03
H11 1.28 -1.88 -0.29 0.01 -0.02 -0.01
H12 1.10 -1.11 1.27 0.00 0.00 0.01
H13 -0.72 -3.49 0.92 0.00 -0.01 0.00
H14 -1.85 -1.46 1.53 0.00 0.00 0.00
H15 -1.73 -2.13 -0.79 0.00 0.00 0.00
H16 0.04 1.36 1.36 0.00 0.00 -0.01
H17 -1.34 3.06 0.15 0.00 -0.01 -0.01
H18 -1.05 2.17 -1.43 0.00 -0.01 -0.02

**C[S@@](=O)/C(Cc1ccc(C#N)cc1)=N/O**

atom x y z Fx Fy Fz
C1 0.21 2.67 -0.47 -0.01 0.02 0.02
S2 1.05 2.60 1.12 -0.03 -0.02 0.02
O3 0.01 2.39 2.15 0.02 0.01 -0.02
C4 1.80 0.96 0.85 -0.02 0.01 0.01
C5 1.13 -0.22 1.48 0.00 -0.01 -0.01
C6 0.00 -0.73 0.61 -0.02 0.00 -0.01
C7 -1.32 -0.42 0.92 -0.02 0.03 0.04
C8 -2.36 -0.86 0.11 0.04 0.00 0.03
C9 -2.07 -1.62 -1.02 -0.04 -0.06 -0.11
C10 -3.14 -2.08 -1.86 0.04 0.02 0.03
N11 -3.99 -2.45 -2.54 -0.03 -0.01 -0.02
C12 -0.75 -1.94 -1.34 0.52 -1.45 -2.14
C13 0.28 -1.49 -0.52 0.08 -0.05 -0.07
N14 2.87 1.01 0.16 0.02 0.01 -0.02
O15 3.41 -0.27 -0.05 0.01 0.00 0.00
H16 -0.35 3.61 -0.48 0.01 -0.01 0.00
H17 -0.46 1.82 -0.57 -0.01 -0.01 0.00
H18 0.97 2.67 -1.25 0.01 0.00 -0.01
H19 0.74 0.10 2.44 0.00 0.00 0.00
H20 1.88 -0.99 1.63 0.00 0.00 0.00
H21 -1.53 0.19 1.79 0.01 -0.02 -0.03
H22 -3.38 -0.62 0.35 0.00 0.00 -0.01
H23 -0.52 -2.59 -2.31 -0.55 1.54 2.29
H24 1.31 -1.73 -0.77 -0.02 0.01 0.01
H25 4.22 -0.06 -0.52 0.00 0.00 0.00